Conformers, computed (gas phase, atoms numbered as in the SMILES, hydrogens last, from a machine-learned potential, ±0.004 eV)

C=C[C@H](O/C=C/CCO)C(N)=O:

conformer,shape,energy above the lowest (eV)
1,C1-C2-C3-O4 -3°; C2-C3-O4-C5 163°; C3-O4-C5-C6 5°; C5-C6-C7-C8 118°; C6-C7-C8-O9 59°,0.000
2,C1-C2-C3-O4 -134°; C2-C3-O4-C5 169°; C3-O4-C5-C6 3°; C5-C6-C7-C8 -114°; C6-C7-C8-O9 66°,0.009
3,C1-C2-C3-O4 -1°; C2-C3-O4-C5 81°; C3-O4-C5-C6 -172°; C5-C6-C7-C8 -115°; C6-C7-C8-O9 -175°,0.029
4,C1-C2-C3-O4 -133°; C2-C3-O4-C5 166°; C3-O4-C5-C6 160°; C5-C6-C7-C8 106°; C6-C7-C8-O9 -63°,0.030
5,C1-C2-C3-O4 -132°; C2-C3-O4-C5 166°; C3-O4-C5-C6 4°; C5-C6-C7-C8 15°; C6-C7-C8-O9 65°,0.058

C=C[C@H](O/C=C\CCO)C(N)=O:

conformer,shape,energy above the lowest (eV)
1,C1-C2-C3-O4 -4°; C2-C3-O4-C5 160°; C3-O4-C5-C6 164°; C5-C6-C7-C8 -104°; C6-C7-C8-O9 66°; hydrogen bond N11-H···O9 2.07 Å,0.000
2,C1-C2-C3-O4 -133°; C2-C3-O4-C5 157°; C3-O4-C5-C6 165°; C5-C6-C7-C8 -102°; C6-C7-C8-O9 56°; hydrogen bond N11-H···O9 2.21 Å,0.035
3,C1-C2-C3-O4 -118°; C2-C3-O4-C5 87°; C3-O4-C5-C6 172°; C5-C6-C7-C8 -91°; C6-C7-C8-O9 59°; hydrogen bond N11-H···O9 2.19 Å,0.049
4,C1-C2-C3-O4 -123°; C2-C3-O4-C5 73°; C3-O4-C5-C6 162°; C5-C6-C7-C8 -6°; C6-C7-C8-O9 71°; hydrogen bond N11-H···O9 2.18 Å,0.108
5,C1-C2-C3-O4 -5°; C2-C3-O4-C5 160°; C3-O4-C5-C6 175°; C5-C6-C7-C8 -128°; C6-C7-C8-O9 -60°,0.157

C=C[C@H](O/C=C/CCO)C1CC1:

conformer,shape,energy above the lowest (eV)
1,C1-C2-C3-O4 16°; C2-C3-O4-C5 73°; C3-O4-C5-C6 -164°; C5-C6-C7-C8 -105°; C6-C7-C8-O9 62°,0.000
2,C1-C2-C3-O4 -6°; C2-C3-O4-C5 -76°; C3-O4-C5-C6 -162°; C5-C6-C7-C8 -105°; C6-C7-C8-O9 61°,0.021
3,C1-C2-C3-O4 -132°; C2-C3-O4-C5 79°; C3-O4-C5-C6 -3°; C5-C6-C7-C8 -121°; C6-C7-C8-O9 -61°,0.046
4,C1-C2-C3-O4 -124°; C2-C3-O4-C5 72°; C3-O4-C5-C6 171°; C5-C6-C7-C8 -115°; C6-C7-C8-O9 -177°,0.065
5,C1-C2-C3-O4 -3°; C2-C3-O4-C5 145°; C3-O4-C5-C6 10°; C5-C6-C7-C8 -122°; C6-C7-C8-O9 -63°,0.088

C=C[C@H](O/C=C\CCO)C1CC1:

conformer,shape,energy above the lowest (eV)
1,C1-C2-C3-O4 -122°; C2-C3-O4-C5 73°; C3-O4-C5-C6 -144°; C5-C6-C7-C8 105°; C6-C7-C8-O9 -62°,0.000
2,C1-C2-C3-O4 -120°; C2-C3-O4-C5 76°; C3-O4-C5-C6 -171°; C5-C6-C7-C8 4°; C6-C7-C8-O9 64°,0.001
3,C1-C2-C3-O4 137°; C2-C3-O4-C5 -63°; C3-O4-C5-C6 -159°; C5-C6-C7-C8 3°; C6-C7-C8-O9 65°,0.024
4,C1-C2-C3-O4 -124°; C2-C3-O4-C5 164°; C3-O4-C5-C6 160°; C5-C6-C7-C8 81°; C6-C7-C8-O9 -74°,0.029
5,C1-C2-C3-O4 -8°; C2-C3-O4-C5 -75°; C3-O4-C5-C6 -154°; C5-C6-C7-C8 6°; C6-C7-C8-O9 -70°,0.058